Computed geometry (gas phase, Å, at the energy minimum)

39
C15H15N3O5S
H 0.91 -1.26 -3.56
C 0.35 -0.22 -1.80
H -0.93 0.66 1.12
N -0.56 -2.68 -0.89
H -1.90 -4.09 0.89
O -0.23 -2.37 2.34
H 0.32 2.85 -2.62
H 0.82 -4.84 -4.40
C 0.87 -3.82 -4.03
C 0.81 1.60 0.60
C -0.74 3.86 3.24
O 1.66 1.13 -3.26
C -2.43 -3.22 1.23
H 2.72 2.97 1.77
N 0.04 -3.73 -2.85
C 0.47 -1.35 -2.58
C -0.00 -2.58 -2.10
O -2.04 -0.74 1.89
H 1.91 -3.56 -3.84
S -1.29 -1.90 1.49
C 0.62 2.59 1.70
O 1.83 1.55 -0.06
C 0.77 1.06 -2.46
C -0.63 2.92 2.22
H -1.53 2.46 1.83
O -0.03 2.09 -2.15
C -0.62 -1.59 -0.14
C 1.76 3.22 2.20
C 0.40 4.48 3.74
H -1.72 4.11 3.63
C -0.18 -0.32 -0.50
H 0.49 -3.17 -4.82
C 1.65 4.16 3.22
H -0.11 -4.56 -2.32
N -0.24 0.75 0.39
H -2.87 -3.38 2.22
H 0.31 5.21 4.53
H -3.18 -2.90 0.52
H 2.53 4.64 3.61
SMILES: CNc1cc(C(=O)O)c(NC(=O)c2ccccc2)c(S(C)(=O)=O)n1

22
C6H12FNOS
H -1.55 0.80 1.73
F 2.47 -1.89 0.62
H -2.83 1.58 0.79
C -1.44 -1.39 0.14
H -2.19 -1.98 0.66
C -2.39 0.62 1.05
O 1.00 0.17 -0.64
H 2.99 -1.30 -1.23
S 0.39 2.61 0.16
H 2.19 0.64 0.99
N -2.02 -0.08 -0.16
H -1.80 1.61 -1.33
H -0.54 -1.34 0.76
H -1.18 -1.89 -0.79
H -1.05 0.13 -1.98
H 2.81 1.17 -0.58
C -1.23 0.72 -1.08
C 0.11 1.16 -0.53
C 2.29 0.36 -0.06
H 4.07 -0.80 0.09
C 3.03 -0.93 -0.20
H -3.14 0.03 1.58
SMILES: CN(C)CC(=S)OCCF